As4 clusters (±0.05 eV), calculated

| isomer | shape | neighbours per atom | mean bond (Å) | relative energy (eV) |
| --- | --- | --- | --- | --- |
| A | round | 3.0 | 2.42 | 0.0 |
| B | flattened | 2.5 | 2.41 | 2.0 |
| C | flattened | 2.0 | 2.37 | 2.2 |
| D | flat | 2.0 | 2.32 | 3.5 |

Isomer A (Å):
As 0.113 1.156 1.187
As 1.430 0.219 -0.619
As -0.649 -0.839 0.041
As -0.686 1.301 -1.096

Isomer B (Å):
As -1.417 1.190 0.549
As -0.243 -0.083 -1.065
As 0.760 0.548 1.222
As 0.933 -1.623 0.295

Isomer C (Å):
atom,x,y,z
As,2.256,-0.174,0.045
As,-0.576,-1.630,-0.593
As,0.303,0.508,-1.110
As,0.844,-1.601,1.302

* * *

K6 clusters (machine-learned potential, ±0.05 eV)

| isomer | shape | relative energy (eV) |
| --- | --- | --- |
| A | compact | 0.0 |
| B | round | 0.1 |
| C | round | 0.1 |

Isomer A (Å):
atom,x,y,z
K,1.958,-1.076,1.707
K,2.805,-2.101,-2.369
K,-1.306,-1.723,-1.274
K,-0.099,-3.114,-5.353
K,-0.001,2.328,-0.549
K,-1.200,1.177,-4.472

Isomer B (Å):
atom,x,y,z
K,-4.024,2.481,0.085
K,-1.393,-2.355,0.143
K,-0.643,1.223,2.503
K,-1.026,0.950,-2.654
K,-4.873,-1.134,-2.182
K,-4.486,-0.878,2.827

Isomer C (Å):
atom,x,y,z
K,-3.506,3.255,0.332
K,-2.183,-3.139,0.139
K,-0.530,0.783,2.293
K,-0.922,0.781,-2.146
K,-5.103,-0.688,-1.838
K,-4.722,-0.577,2.625

* * *

Mg clusters, the lowest found of each size (errors not measured)

| cluster | shape | energy per atom above Mg13 (kJ/mol) |
| --- | --- | --- |
| Mg3 | flat | 47 |
| Mg4 | round | 29 |
| Mg5 | long | 28 |
| Mg6 | compact | 26 |
| Mg7 | flattened | 20 |
| Mg8 | compact | 17 |
| Mg9 | round | 7 |
| Mg10 | round | 1 |
| Mg11 | compact | 2 |
| Mg12 | compact | 2 |
| Mg13 | long | 0 |

* * *

Zn10 clusters (±0.05 eV)

| isomer | shape | neighbours per atom | mean bond (Å) | relative energy (eV) |
| --- | --- | --- | --- | --- |
| A | round | 4.8 | 2.64 | 0.0 |
| B | compact | 4.4 | 2.68 | 0.7 |
| C | compact | 4.2 | 2.67 | 0.8 |

Isomer A (Å):
Zn -0.810 0.417 -1.664
Zn 1.430 -0.915 -1.282
Zn -0.377 1.745 0.741
Zn -0.163 -0.026 2.646
Zn 1.847 0.366 1.053
Zn 0.466 -1.947 1.023
Zn -0.855 -2.150 -1.200
Zn 1.423 1.676 -1.145
Zn -1.799 -0.635 0.706
Zn -2.698 1.537 -0.330

Isomer B (Å):
10
Zn10
Zn      0.544      2.045      0.238
Zn      0.608     -2.253      0.789
Zn      2.666     -3.270     -3.402
Zn      2.101     -0.069      0.128
Zn      1.291     -1.762     -1.671
Zn     -1.841     -1.448      1.303
Zn      0.215      0.593     -1.926
Zn     -1.270     -1.594     -1.259
Zn      0.132      0.141      2.000
Zn     -1.748      0.800     -0.049

Isomer C (Å):
Zn -0.359 2.003 1.947
Zn 1.924 0.679 1.640
Zn -1.424 2.435 -0.371
Zn -0.442 -1.697 0.036
Zn 1.713 -0.447 -0.722
Zn -0.658 0.326 -1.668
Zn -0.238 -0.603 2.395
Zn -2.324 4.891 -0.777
Zn 1.146 2.123 -0.446
Zn -2.157 0.202 0.730